## Bonds broken and formed, calculated (gas phase, 298.15 K, bond dissociation enthalpies in kcal/mol, from a machine-learned potential, ±0.5 kcal/mol)

CC(=O)Nc1cocc1Cl + chlorine, ClCl -> CC(=O)Nc1coc(Cl)c1Cl + hydrogen chloride, Cl; broken C-H in CC(=O)Nc1cocc1Cl 121.4, Cl-Cl in chlorine, ClCl 57.8; formed C-Cl in CC(=O)Nc1coc(Cl)c1Cl 102.2, H-Cl in hydrogen chloride, Cl 103.0; ΔH 179.2 - 205.2 = -26.0 kcal/mol